# Conformers (computed, gas phase, atoms numbered as in the SMILES, hydrogens last, ±0.1 kcal/mol)

## N#CC/C=N\C(=O)CCl

conformer  shape                                                   energy above the lowest (kcal/mol)
1          C2-C3-C4-N5 131°; C4-N5-C6-O7 76°; N5-C6-C8-Cl9 67°     0.00
2          C2-C3-C4-N5 -150°; C4-N5-C6-O7 -70°; N5-C6-C8-Cl9 -66°  0.03
3          C2-C3-C4-N5 165°; C4-N5-C6-O7 69°; N5-C6-C8-Cl9 65°     0.12
4          C2-C3-C4-N5 149°; C4-N5-C6-O7 -75°; N5-C6-C8-Cl9 -64°   0.17

## CC(=O)Oc1cc(C(C)(C)C)on1

conformer  shape                                                  energy above the lowest (kcal/mol)
1          C1-C2-O4-C5 -180°; C2-O4-C5-C6 -34°; C6-C7-C8-C9 119°  0.00
2          C1-C2-O4-C5 -180°; C2-O4-C5-C6 1°; C6-C7-C8-C9 0°      0.11
3          C1-C2-O4-C5 -13°; C2-O4-C5-C6 130°; C6-C7-C8-C9 -2°    3.58